Geometry and vibrations (calculated, gas phase, Å, at the energy minimum):

CN(CCO)c1conn1, C5H9N3O2:

19
C5H9N3O2
C 0.7438 0.0345 -1.7990
H 0.0912 -0.6738 2.9090
H 2.6014 0.6105 -1.6562
H -1.3733 -0.1174 -1.6653
H -0.7612 1.5335 -1.5541
N -0.6963 0.4666 0.2055
C -0.0551 1.5160 0.9730
H 0.6838 0.0257 -2.8912
O 1.7521 0.9327 -1.3519
H 1.0089 1.3274 1.1396
N -1.1023 -1.9026 0.1380
H -0.1547 2.4540 0.4349
N -1.0316 -2.9063 0.9026
C -0.5844 0.5041 -1.2446
H 0.9485 -0.9831 -1.4572
O -0.5383 -2.4938 2.1410
C -0.6679 -0.7713 0.7955
H -0.5596 1.6133 1.9351
C -0.3050 -1.1698 2.0452

Frequencies (harmonic, cm-1): 46, 69, 132, 157, 202, 224, 261, 291, 351, 402, 482, 549, 611, 630, 706, 738, 761, 871, 907, 971, 1000, 1050, 1097, 1109, 1121, 1158, 1160, 1234, 1261, 1266, 1324, 1346, 1379, 1402, 1445, 1457, 1463, 1483, 1495, 1516, 1523, 1667, 3013, 3014, 3057, 3073, 3080, 3122, 3145, 3311, 3858
Zero-point energy: 401 kJ/mol
Entropy at 298.15 K (vibrations below 60 cm^-1 counted as 60): 409.2 J/(mol K)
Rotational constants (GHz): 2.516, 0.910, 0.805

O[C@@H]1CCCOC[C@@H](/N=C/[C@@H]2C[C@H](Br)S2)C1, C11H18BrNO2S:

34
C11H18BrNO2S
H -1.9561 0.0987 4.0611
H 1.1105 -0.7271 -3.5593
Br 5.0067 1.8004 -4.5369
C 3.2762 -0.2759 -3.3757
O -0.3521 -1.2151 2.2775
H -1.2331 -1.7516 0.4728
H 0.4903 -2.1108 0.6348
H -3.3587 -0.8890 3.7047
H 3.3562 0.2764 -5.5219
C -2.7986 0.4360 2.1135
H 3.8810 0.0567 -2.5337
C 1.4025 0.1964 -1.6729
C 3.4041 0.7144 -4.5316
C 1.7825 -0.0105 -3.0953
O -0.6551 1.6032 2.5379
H 0.9232 0.3743 0.7241
H -0.2399 0.7481 2.7074
C -1.6708 1.3612 1.5803
C -1.5543 -1.6560 2.9008
H -3.2059 -0.1525 1.2869
N 0.3663 -0.3476 -1.1855
H -1.2681 -2.2175 3.7905
H -3.6103 1.0784 2.4562
H -2.0838 -2.3373 2.2302
H -0.6928 1.8669 -0.2532
S 1.8590 1.5529 -4.0750
C -2.4383 -0.4849 3.2762
C -0.2861 -1.3789 0.8698
H 2.0546 0.8568 -1.0877
C -1.0846 0.9630 0.2175
H 3.5326 -1.3055 -3.6169
H -1.8844 0.5925 -0.4287
H -2.1277 2.3384 1.4234
C 0.0552 -0.0546 0.2087

Frequencies (harmonic, cm-1): 14, 21, 49, 57, 69, 82, 157, 160, 185, 203, 236, 257, 265, 302, 321, 356, 386, 411, 462, 471, 477, 516, 538, 575, 621, 643, 659, 735, 757, 818, 845, 869, 887, 899, 904, 960, 964, 980, 986, 1024, 1040, 1057, 1087, 1101, 1130, 1134, 1143, 1146, 1175, 1180, 1191, 1222, 1239, 1244, 1257, 1268, 1292, 1295, 1309, 1320, 1325, 1330, 1355, 1380, 1381, 1394, 1405, 1408, 1416, 1438, 1462, 1485, 1485, 1488, 1497, 1508, 1524, 1711, 2996, 3012, 3020, 3028, 3029, 3032, 3042, 3059, 3070, 3075, 3078, 3082, 3086, 3098, 3114, 3127, 3142, 3730
Zero-point energy: 752 kJ/mol
Entropy at 298.15 K (vibrations below 60 cm^-1 counted as 60): 553.4 J/(mol K)
Rotational constants (GHz): 1.102, 0.101, 0.099

C/N=C(\C)c1ccc(C#N)cc1, C10H10N2:

22
C10H10N2
H -0.5706 -2.0429 -0.3967
N -2.1476 -0.3356 0.2641
H -0.8162 2.4953 -0.4552
H -3.8600 0.7590 -0.3056
H 1.6720 -3.0310 -0.8153
C 2.5824 0.1801 -0.2059
C 2.7064 -1.1742 -0.5057
N 5.0523 -2.1942 -0.9256
C -3.4920 0.1517 0.5239
C 0.1789 -0.0746 -0.0468
C 0.3191 -1.4338 -0.3494
C 1.5671 -1.9822 -0.5792
H -3.5454 0.7506 1.4349
C -1.1764 0.4905 0.2103
H -2.3133 2.3075 0.4572
C 1.3234 0.7220 0.0174
H -0.7596 2.2979 1.2908
H 1.2462 1.7737 0.2496
C 4.0034 -1.7399 -0.7388
C -1.2813 1.9824 0.3863
H -4.1542 -0.7015 0.6367
H 3.4654 0.7992 -0.1468

Frequencies (harmonic, cm-1): 24, 67, 106, 119, 155, 176, 203, 281, 309, 358, 408, 419, 440, 534, 539, 555, 578, 654, 692, 741, 802, 850, 867, 932, 978, 1007, 1037, 1039, 1067, 1098, 1109, 1130, 1164, 1200, 1222, 1318, 1320, 1336, 1405, 1432, 1438, 1482, 1492, 1508, 1527, 1545, 1605, 1657, 1696, 2280, 3019, 3047, 3085, 3110, 3134, 3167, 3202, 3204, 3216, 3224
Zero-point energy: 462 kJ/mol
Entropy at 298.15 K (vibrations below 60 cm^-1 counted as 60): 441.3 J/(mol K)
Rotational constants (GHz): 3.172, 0.440, 0.389